## Effects of one substituent, calculated (gas phase, 298.15 K, ±0.02 eV)

### Bond dissociation enthalpy

substituent: molecule | product | bond dissociation enthalpy (eV)
ethynyl: C#CCCCOC(C)=O | C#C[CH]CCOC(C)=O + [H] | 3.893
formyl: CC(=O)OCCCC=O | CC(=O)OCC[CH]C=O + [H] | 3.929
dimethylamino: CC(=O)OCCCN(C)C | CC(=O)OCC[CH]N(C)C + [H] | 3.959
azido: CC(=O)OCCCN=[N+]=[N-] | CC(=O)OCC[CH]N=[N+]=[N-] + [H] | 3.965
amino: CC(=O)OCCCN | CC(=O)OCC[CH]N + [H] | 3.992
methylthio: CSCCCOC(C)=O | CS[CH]CCOC(C)=O + [H] | 4.025
cyano: CC(=O)OCCCC#N | CC(=O)OCC[CH]C#N + [H] | 4.034
carboxy: CC(=O)OCCCC(=O)O | CC(=O)OCC[CH]C(=O)O + [H] | 4.076
acetamido: CC(=O)NCCCOC(C)=O | CC(=O)N[CH]CCOC(C)=O + [H] | 4.082
methoxy: COCCCOC(C)=O | CO[CH]CCOC(C)=O + [H] | 4.137
hydroxy: CC(=O)OCCCO | CC(=O)OCC[CH]O + [H] | 4.189
chloro: CC(=O)OCCCCl | CC(=O)OCC[CH]Cl + [H] | 4.250
2-hydroxyethyl: CC(=O)OCCCCCO | CC(=O)OCC[CH]CCO + [H] | 4.259
benzyl: CC(=O)OCCCCc1ccccc1 | CC(=O)OCC[CH]Cc1ccccc1 + [H] | 4.283
dimethoxyphosphoryloxy: COP(=O)(OC)OCCCOC(C)=O | COP(=O)(OC)O[CH]CCOC(C)=O + [H] | 4.287
bromo: CC(=O)OCCCBr | CC(=O)OCC[CH]Br + [H] | 4.303
ethyl: CCCCCOC(C)=O | CC[CH]CCOC(C)=O + [H] | 4.303
aminomethyl: CC(=O)OCCCCN | CC(=O)OCC[CH]CN + [H] | 4.309
carboxymethyl: CC(=O)OCCCCC(=O)O | CC(=O)OCC[CH]CC(=O)O + [H] | 4.316
trifluoromethyl: CC(=O)OCCCC(F)(F)F | CC(=O)OCC[CH]C(F)(F)F + [H] | 4.440

difluoromethyl: CP(C)C(CO)CC(F)F | CP(C)C([CH]O)CC(F)F + [H] | 4.002
2-thienyl: CP(C)C(CO)Cc1cccs1 | CP(C)C([CH]O)Cc1cccs1 + [H] | 4.048
silyl: CP(C)C(CO)C[SiH3] | CP(C)C([CH]O)C[SiH3] + [H] | 4.060
H: CC(CO)P(C)C | CC([CH]O)P(C)C + [H] | 4.066
4-methylphenyl: Cc1ccc(CC(CO)P(C)C)cc1 | Cc1ccc(CC([CH]O)P(C)C)cc1 + [H] | 4.081
trimethylsilyl: CP(C)C(CO)C[Si](C)(C)C | CP(C)C([CH]O)C[Si](C)(C)C + [H] | 4.082

### Deprotonation enthalpy

substituent: molecule | product | deprotonation enthalpy (eV)
nitro: C=CCC#CC[N+](=O)[O-] | C=CCC#C[CH-][N+](=O)[O-] | 14.774
formyl: C=CCC#CCC=O | C=CCC#C[CH-]C=O | 15.072
acetyl: C=CCC#CCC(C)=O | C=CCC#C[CH-]C(C)=O | 15.214
methylsulfonyl: C=CCC#CCS(C)(=O)=O | C=CCC#C[CH-]S(C)(=O)=O | 15.242
carboxy: C=CCC#CCC(=O)O | C=CCC#C[CH-]C(=O)O | 15.246
cyano: C=CCC#CCC#N | C=CCC#C[CH-]C#N | 15.249
methoxycarbonyl: C=CCC#CCC(=O)OC | C=CCC#C[CH-]C(=O)OC | 15.362
carbamoyl: C=CCC#CCC(N)=O | C=CCC#C[CH-]C(N)=O | 15.480